Relaxed molecules, calculated positions (Å). Atoms in the order of the SMILES, hydrogens last

14
C6H8
C -0.354 3.035 0.733
C -0.417 1.873 0.134
C -0.464 0.711 -0.463
C 0.630 -0.324 -0.381
C 0.152 -1.573 0.299
C 0.076 -2.764 -0.289
H -0.720 3.161 1.742
H 0.063 3.897 0.233
H -1.347 0.452 -1.038
H 1.474 0.100 0.163
H 0.973 -0.574 -1.387
H -0.164 -1.463 1.331
H -0.285 -3.633 0.242
H 0.380 -2.900 -1.319

SMILES: C=C=CCC=C


16
C5H7BrO3
O -2.615 -0.749 -2.010
C -1.820 -0.369 -1.206
O -2.031 0.684 -0.386
C -0.889 0.905 0.463
C 0.270 0.221 -0.253
C 1.452 -0.089 0.633
O 1.958 1.166 1.067
C -0.435 -0.937 -0.928
Br -0.696 -2.478 0.246
H -1.083 0.451 1.435
H -0.758 1.975 0.573
H 0.613 0.881 -1.056
H 1.134 -0.699 1.481
H 2.205 -0.648 0.072
H 2.665 1.011 1.694
H 0.030 -1.326 -1.825

SMILES: O=C1OC[C@@H](CO)[C@H]1Br


21
C6H13NSi
C -1.347 1.068 0.261
Si 0.235 0.747 -0.669
C -0.047 0.888 -2.510
C 1.558 1.961 -0.153
C 0.820 -0.985 -0.278
C 0.135 -1.795 0.495
C -0.573 -2.577 1.277
N -0.366 -2.747 2.666
H -2.118 0.349 -0.018
H -1.193 0.989 1.337
H -1.724 2.070 0.047
H -0.831 0.206 -2.838
H -0.345 1.901 -2.785
H 0.860 0.646 -3.066
H 1.268 2.983 -0.399
H 1.741 1.910 0.921
H 2.501 1.751 -0.661
H 1.756 -1.351 -0.700
H -1.326 -3.222 0.845
H -1.236 -2.761 3.176
H 0.233 -2.030 3.049

SMILES: C[Si](C)(C)C=C=CN


23
C7H11F3OSi
C 1.344 2.004 0.922
C 1.918 1.615 -0.217
C 1.583 0.348 -0.943
Si 2.925 -0.964 -0.673
O 0.371 -0.248 -0.497
C -0.773 0.390 -1.020
C -1.994 -0.086 -0.314
C -1.976 -0.939 0.704
C -3.217 -1.377 1.399
F -3.364 -2.709 1.341
F -4.326 -0.835 0.886
F -3.184 -1.053 2.700
H 0.563 1.415 1.381
H 1.645 2.918 1.410
H 2.704 2.216 -0.661
H 1.521 0.557 -2.021
H 2.897 -1.370 0.742
H 4.238 -0.373 -1.003
H 2.670 -2.122 -1.549
H -0.691 1.476 -0.906
H -0.863 0.178 -2.093
H -2.936 0.313 -0.671
H -1.056 -1.357 1.085

SMILES: C=C[C@@H]([SiH3])OC/C=C/C(F)(F)F


21
C7H12S2
C -2.403 1.747 -0.925
S -0.743 1.592 -1.609
C 0.114 0.854 -0.277
C 1.436 0.971 -0.087
C 1.936 0.071 1.005
C 0.640 -0.416 1.679
C -0.498 -0.148 0.671
S -1.153 -1.616 -0.181
C 0.284 -2.119 -1.140
H -2.399 2.359 -0.026
H -2.828 0.766 -0.726
H -2.997 2.244 -1.688
H 2.077 1.613 -0.675
H 2.519 -0.755 0.590
H 2.588 0.595 1.705
H 0.456 0.174 2.576
H 0.674 -1.463 1.971
H -1.383 0.248 1.170
H 1.109 -2.409 -0.492
H -0.026 -2.983 -1.723
H 0.595 -1.324 -1.814

SMILES: CSC1=CCC[C@@H]1SC


25
C7H14N2O2
C -1.978 0.228 2.473
N -1.672 0.760 1.163
C -2.152 2.100 0.910
C -0.877 0.051 0.323
O -0.436 -1.053 0.621
C -0.545 0.665 -1.029
C 0.356 -0.276 -1.807
C 1.688 -0.450 -1.105
O 2.251 0.490 -0.587
C 2.289 -1.840 -1.123
N 3.574 -1.983 -0.475
H -1.614 -0.792 2.529
H -1.499 0.827 3.250
H -3.057 0.245 2.636
H -1.707 2.805 1.615
H -1.912 2.421 -0.096
H -3.236 2.133 1.033
H -0.031 1.614 -0.880
H -1.463 0.866 -1.582
H 0.562 0.145 -2.794
H -0.120 -1.245 -1.947
H 1.557 -2.502 -0.658
H 2.360 -2.152 -2.171
H 3.462 -1.798 0.514
H 4.198 -1.261 -0.809

SMILES: CN(C)C(=O)CCC(=O)CN